## Geometry of C=C(CF)CO/C=C/C(F)F, C7H9F3O (computed, isolated molecules, Å, at the energy minimum)

Rotational constants (GHz): 2.369, 0.380, 0.352

20
C=C(CF)CO/C=C/C(F)F
C 0.248 -2.368 2.020
C -0.511 -1.564 1.279
C -1.991 -1.480 1.470
F -2.632 -1.835 0.286
C 0.068 -0.700 0.206
O -0.174 0.661 0.567
C 0.249 1.585 -0.311
C 0.863 1.386 -1.480
C 1.253 2.555 -2.295
F 0.669 2.507 -3.527
F 2.599 2.559 -2.523
H -0.187 -3.014 2.771
H 1.322 -2.399 1.896
H -2.325 -2.160 2.251
H -2.299 -0.463 1.706
H 1.142 -0.868 0.107
H -0.416 -0.903 -0.753
H 0.034 2.583 0.048
H 1.098 0.412 -1.881
H 0.989 3.507 -1.836